Electron affinities of radicals, calculated (isolated molecules, 298.15 K, from a machine-learned potential, ±0.02 eV)

radical: anion; electron affinity (eV)
C=CC1=NC([N+](=O)[O-])=C[N]1: C=Cc1nc([N+](=O)[O-])c[n-]1; 3.555
[O]C(O)(CCCl)Cc1ccccc1: [O-]C(O)(CCCl)Cc1ccccc1; 3.089
[CH2]C(=O)Sc1nnn[nH]1: [CH2-]C(=O)Sc1nnn[nH]1; 3.281
Cc1ccc([CH]C(=O)CO)cc1: Cc1ccc([CH-]C(=O)CO)cc1; 2.315
Cc1ccc(CC(=O)[CH]O)cc1: Cc1ccc(CC(=O)[CH-]O)cc1; 1.609
Cc1ccc(CC(=O)C[O])cc1: Cc1ccc(CC(=O)C[O-])cc1; 2.520
CN(C)c1cc(C([O])=O)on1: CN(C)c1cc(C(=O)[O-])on1; 3.994
[CH2]C(=O)CC(=O)CCC=O: [CH2-]C(=O)CC(=O)CCC=O; 2.387
CC(=O)[CH]C(=O)CCC=O: CC(=O)[CH-]C(=O)CCC=O; 3.011
CC(=O)CC(=O)[CH]CC=O: CC(=O)CC(=O)[CH-]CC=O; 2.599
CC(=O)CC(=O)C[CH]C=O: CC(=O)CC(=O)C[CH-]C=O; 2.560
CCc1cccc([N]C(=O)CC(C)C)c1: CCc1cccc([N-]C(=O)CC(C)C)c1; 2.703
CCc1cccc(NC(=O)[CH]C(C)C)c1: CCc1cccc(NC(=O)[CH-]C(C)C)c1; 1.813